# Isomers, calculated (gas phase, 298.15 K)

## C4H6ClNS (±0.17 kcal/mol)

| isomer | relative enthalpy (kcal/mol) |
| --- | --- |
| S/C=C\C=N/CCl | 7.2 |
| S/C=C\C=N\CCl | 0.0 |
| S/C=C/C=N\CCl | 5.7 |
| S/C=C/C=N/CCl | 3.2 |

## C13H19NO (±0.7 kcal/mol)

| isomer | relative enthalpy (kcal/mol) |
| --- | --- |
| NC(=O)CCCCCCc1ccccc1 | 0.0 |
| N[C@@](O)(CCc1ccccc1)C1CCC1 | 30.0 |
| C=CCC[C@@H](CN)c1ccc(OC)cc1 | 43.4 |
| CCNC(=O)c1cccc(C(C)(C)C)c1 | 0.5 |
| CC[C@@H](NC(=O)c1ccccc1)C(C)C | 2.0 |